Computed conformers (isolated molecules, atoms numbered as in the SMILES, hydrogens last, ±0.4 kJ/mol)

C[C@@H]1SCS[C@@H](B(O)O)[C@]1(O)N(C)c1nnns1

conformer: shape | relative energy (kJ/mol)
1: S5-C6-B7-O8 160°; C6-B7-O8-H26 2°; C6-B7-O9-H27 4°; C6-C10-O11-H28 -166°; C6-C10-N12-C13 -25°; C1 on C2 equatorial; B7 on C6 axial; O11 on C10 equatorial; N12 on C10 axial; hydrogen bond O8-H···O11 1.81 Å; hydrogen bond O11-H···N15 1.74 Å | 0.00
2: S5-C6-B7-O8 47°; C6-B7-O8-H26 177°; C6-B7-O9-H27 -3°; C6-C10-O11-H28 10°; C6-C10-N12-C13 -64°; hydrogen bond O11-H···O8 2.14 Å | 7.99
3: S5-C6-B7-O8 35°; C6-B7-O8-H26 178°; C6-B7-O9-H27 -174°; C6-C10-O11-H28 36°; C6-C10-N12-C13 -62° | 13.13
4: S5-C6-B7-O8 62°; C6-B7-O8-H26 180°; C6-B7-O9-H27 178°; C6-C10-O11-H28 -52°; C6-C10-N12-C13 -51°; C1 on C2 equatorial; B7 on C6 axial; O11 on C10 equatorial; N12 on C10 axial | 23.52

C[C@@H]1SCS[C@H](B(O)O)[C@]1(O)N(C)c1nnns1

1: S5-C6-B7-O8 -16°; C6-B7-O8-H26 -1°; C6-B7-O9-H27 174°; C6-C10-O11-H28 -45°; C6-C10-N12-C13 -58°; C1 on C2 equatorial; B7 on C6 equatorial; O11 on C10 equatorial; N12 on C10 axial; hydrogen bond O11-H···O9 1.92 Å | 0.00
2: S5-C6-B7-O8 173°; C6-B7-O8-H26 177°; C6-B7-O9-H27 178°; C6-C10-O11-H28 -50°; C6-C10-N12-C13 -42°; hydrogen bond O11-H···O8 2.01 Å | 21.10
3: S5-C6-B7-O8 -158°; C6-B7-O8-H26 -178°; C6-B7-O9-H27 176°; C6-C10-O11-H28 -57°; C6-C10-N12-C13 161°; hydrogen bond O11-H···O8 2.03 Å | 38.62
4: S5-C6-B7-O8 -169°; C6-B7-O8-H26 -177°; C6-B7-O9-H27 176°; C6-C10-O11-H28 -55°; C6-C10-N12-C13 -10°; hydrogen bond O11-H···O8 2.01 Å | 42.25

CC(=O)Oc1cscc1N

1: C1-C2-O4-C5 -180°; C2-O4-C5-C6 127°; C8-C9-N10-H16 -3°; hydrogen bond N10-H···O3 2.14 Å | 0.00
2: C1-C2-O4-C5 -179°; C2-O4-C5-C6 -6°; C8-C9-N10-H16 -157° | 2.71
3: C1-C2-O4-C5 4°; C2-O4-C5-C6 -101°; C8-C9-N10-H16 -22° | 13.66

OCC[C@@H](Cl)c1ccc(C(F)(F)F)cc1

1: H16-O1-C2-C3 -179°; O1-C2-C3-C4 -57°; C2-C3-C4-Cl5 179°; C3-C4-C6-C7 109°; C8-C9-C10-F11 155° | 0.00
2: H16-O1-C2-C3 -174°; O1-C2-C3-C4 60°; C2-C3-C4-Cl5 64°; C3-C4-C6-C7 -69°; C8-C9-C10-F11 40° | 0.23
3: H16-O1-C2-C3 -71°; O1-C2-C3-C4 -57°; C2-C3-C4-Cl5 176°; C3-C4-C6-C7 105°; C8-C9-C10-F11 154° | 1.92
4: H16-O1-C2-C3 61°; O1-C2-C3-C4 -86°; C2-C3-C4-Cl5 58°; C3-C4-C6-C7 114°; C8-C9-C10-F11 95° | 5.94
5: H16-O1-C2-C3 173°; O1-C2-C3-C4 174°; C2-C3-C4-Cl5 63°; C3-C4-C6-C7 -67°; C8-C9-C10-F11 39° | 7.08